**Reaction enthalpies from bond strengths (calculated, isolated molecules, 298.15 K, bond dissociation enthalpies in kJ/mol, machine-learned potential, ±2 kJ/mol)**

CSCCCCCC1CC1 + F → FCCCCC1CC1 + CSC: ΔH 45.3 kJ/mol
  broken: C-C in CSCCCCCC1CC1 338.7, F-H in F 570.3
  formed: C-F in FCCCCC1CC1 472.6, C-H in CSC 391.1